Calculated positions (Å), relaxed molecules. Atoms in the order of the SMILES, hydrogens last

CO[C@H]1CC[C@@H](c2ccc([N+](=O)[O-])cc2)C1

C6 [C@@H]: H25, C7, C16 clockwise seen from C5

atom x y z
C1 1.28 2.30 -2.79
O2 1.17 1.58 -1.58
C3 0.79 2.40 -0.48
C4 -0.70 2.74 -0.51
C5 -1.35 1.41 -0.15
C6 -0.45 0.83 0.97
C7 -0.37 -0.67 0.94
C8 0.25 -1.32 -0.14
C9 0.32 -2.70 -0.19
C10 -0.23 -3.44 0.86
N11 -0.16 -4.90 0.81
O12 -0.65 -5.52 1.75
O13 0.39 -5.41 -0.15
C14 -0.85 -2.83 1.93
C15 -0.91 -1.44 1.96
C16 0.92 1.54 0.78
H17 0.32 2.71 -3.12
H18 1.99 3.13 -2.68
H19 1.65 1.61 -3.54
H20 1.43 3.29 -0.45
H21 -0.91 3.49 0.25
H22 -1.03 3.13 -1.47
H23 -2.39 1.51 0.18
H24 -1.33 0.74 -1.01
H25 -0.86 1.12 1.94
H26 0.68 -0.73 -0.94
H27 0.80 -3.22 -1.00
H28 -1.27 -3.43 2.72
H29 -1.39 -0.95 2.80
H30 1.13 2.18 1.63
H31 1.75 0.84 0.67

CS(=O)(=O)/C=C\[C@H](C=O)c1ccccc1

C7 [C@H]: H21, C8, C10 anticlockwise seen from C6
C5=C6 Z: S2 and C7 on the same side

atom x y z
C1 1.84 1.48 1.16
S2 1.58 2.13 -0.46
O3 1.92 1.10 -1.40
O4 2.22 3.40 -0.53
C5 -0.16 2.42 -0.51
C6 -1.08 1.56 -0.94
C7 -0.87 0.16 -1.43
C8 -2.12 -0.38 -2.09
O9 -3.19 0.17 -2.09
C10 -0.50 -0.81 -0.32
C11 -1.31 -0.91 0.82
C12 -0.97 -1.78 1.85
C13 0.17 -2.57 1.75
C14 0.97 -2.49 0.61
C15 0.64 -1.61 -0.42
H16 2.91 1.30 1.24
H17 1.29 0.54 1.27
H18 1.52 2.22 1.89
H19 -0.42 3.42 -0.17
H20 -2.11 1.90 -0.93
H21 -0.07 0.13 -2.17
H22 -2.00 -1.38 -2.56
H23 -2.20 -0.30 0.90
H24 -1.60 -1.85 2.72
H25 0.43 -3.25 2.55
H26 1.85 -3.10 0.53
H27 1.28 -1.52 -1.28

CC(C)[C@H](CO)C[C@@H]1CO1

C4 [C@H]: H18, C5, C7 anticlockwise seen from C2

atom x y z
C1 -0.12 1.84 -2.01
C2 -0.24 1.28 -0.59
C3 0.10 2.38 0.42
C4 0.65 0.03 -0.41
C5 0.26 -1.05 -1.43
O6 0.90 -2.29 -1.20
C7 0.64 -0.53 1.01
C8 -0.68 -1.10 1.45
C9 -0.74 -2.24 2.36
O10 -0.98 -2.42 0.96
H11 0.92 2.08 -2.23
H12 -0.47 1.15 -2.76
H13 -0.70 2.76 -2.10
H14 -1.28 0.98 -0.44
H15 -0.47 3.28 0.20
H16 1.16 2.63 0.35
H17 -0.11 2.08 1.44
H18 1.68 0.33 -0.63
H19 0.54 -0.74 -2.43
H20 -0.83 -1.18 -1.42
H21 0.42 -2.72 -0.48
H22 1.39 -1.32 1.08
H23 0.93 0.25 1.72
H24 -1.54 -0.44 1.42
H25 0.18 -2.67 2.72
H26 -1.62 -2.38 2.99

CC#CC/C(=N/C[SiH3])OC

C5=N6 Z: O9 and C7 on the same side

atom x y z
C1 0.28 3.52 -1.68
C2 0.20 2.07 -1.69
C3 0.11 0.86 -1.71
C4 -0.02 -0.60 -1.69
C5 -0.10 -1.14 -0.28
N6 -1.19 -1.62 0.15
C7 -1.24 -2.09 1.52
Si8 -1.79 -0.68 2.64
O9 1.00 -1.07 0.52
C10 2.26 -0.75 -0.07
H11 -0.35 3.95 -2.46
H12 -0.05 3.91 -0.72
H13 1.31 3.85 -1.84
H14 -0.94 -0.90 -2.17
H15 0.81 -1.05 -2.23
H16 -0.29 -2.48 1.88
H17 -1.98 -2.89 1.58
H18 -1.80 -1.13 4.05
H19 -0.86 0.46 2.50
H20 -3.14 -0.24 2.27
H21 2.24 0.22 -0.56
H22 2.58 -1.52 -0.76
H23 2.96 -0.71 0.76

C=Cc1cccc(C(N)=O)c1

atom x y z
C1 -0.02 3.20 -1.23
C2 0.38 2.03 -1.74
C3 0.38 0.74 -1.05
C4 1.00 -0.35 -1.66
C5 1.04 -1.59 -1.03
C6 0.45 -1.76 0.21
C7 -0.20 -0.68 0.83
C8 -0.87 -0.79 2.16
N9 -1.14 -2.05 2.61
O10 -1.13 0.20 2.82
C11 -0.22 0.56 0.20
H12 -0.38 3.30 -0.22
H13 0.03 4.11 -1.83
H14 0.76 2.01 -2.76
H15 1.47 -0.23 -2.62
H16 1.55 -2.42 -1.50
H17 0.51 -2.72 0.71
H18 -1.70 -2.11 3.44
H19 -1.19 -2.81 1.96
H20 -0.72 1.37 0.71

O=C1[C@@H]([C@@H]2CO2)CC[C@H]1c1ccc([N+](=O)[O-])cc1

C3 [C@@H]: H19, C4, C7 clockwise seen from C2

atom x y z
O1 -0.28 2.43 0.16
C2 -0.99 1.46 0.18
C3 -2.28 1.31 -0.62
C4 -1.91 1.38 -2.08
C5 -2.70 0.75 -3.14
O6 -1.47 0.16 -2.69
C7 -2.86 -0.03 -0.15
C8 -1.64 -0.85 0.31
C9 -0.72 0.18 0.98
C10 0.73 -0.19 1.05
C11 1.46 -0.36 -0.13
C12 2.80 -0.72 -0.09
C13 3.40 -0.90 1.15
N14 4.81 -1.28 1.21
O15 5.31 -1.46 2.31
O16 5.41 -1.40 0.15
C17 2.71 -0.73 2.34
C18 1.37 -0.37 2.27
H19 -2.93 2.16 -0.40
H20 -1.31 2.24 -2.34
H21 -2.66 1.17 -4.14
H22 -3.59 0.20 -2.89
H23 -3.53 0.14 0.69
H24 -3.42 -0.55 -0.92
H25 -1.90 -1.66 0.98
H26 -1.14 -1.27 -0.57
H27 -1.09 0.38 1.99
H28 0.98 -0.22 -1.09
H29 3.38 -0.85 -0.98
H30 3.21 -0.88 3.28
H31 0.81 -0.23 3.19

CC#C[C@H]1O[C@H]1C(=O)OC

atom x y z
C1 0.80 -0.40 3.05
C2 0.96 0.30 1.78
C3 1.09 0.86 0.71
C4 1.24 1.57 -0.53
O5 1.65 0.82 -1.68
C6 0.33 1.34 -1.67
C7 -0.82 0.40 -1.54
O8 -1.96 0.78 -1.61
O9 -0.45 -0.86 -1.35
C10 -1.54 -1.77 -1.16
H11 1.57 -0.10 3.75
H12 -0.17 -0.17 3.49
H13 0.86 -1.47 2.90
H14 1.69 2.55 -0.46
H15 0.14 2.16 -2.34
H16 -1.08 -2.75 -1.02
H17 -2.19 -1.77 -2.03
H18 -2.12 -1.48 -0.29